Enthalpies of isomers of C6H9NO2, calculated (isolated molecules, 298.15 K, ±0.19 kcal/mol)

isomer: ΔH relative to the lowest isomer listed (kcal/mol)
C=CC/C=C/C[N+](=O)[O-]: 0.0
C=CC/C=C\C[N+](=O)[O-]: 1.1